Geometry, calculated (isolated molecules, Å, at the energy minimum):

16
C7H7NO
C -1.08 3.10 0.36
N -0.14 0.92 -0.15
C 1.10 -3.37 0.57
H -0.37 3.08 1.17
C 0.80 -1.24 -0.54
C 0.74 -4.33 1.21
H 2.61 -2.25 -0.47
H -0.97 4.03 -0.20
H -2.09 3.08 0.77
C 0.05 -0.24 -0.91
H 0.41 -5.17 1.76
C 1.56 -2.25 -0.19
H -0.49 -0.23 -1.85
O -1.48 1.92 -1.68
C -0.93 1.95 -0.60
H 0.29 0.99 0.75

Structure: C#CC=C=CNC(C)=O